Computed torsional profiles (gas phase, the rest relaxed at each angle, atoms numbered as in the SMILES, hydrogens last, from a machine-learned potential, ±0.004 eV):

Cc1cccc(P(C)C)c1

C5-C6-P7-C8 angle (degrees)	torsional energy (eV)
0	0.006
15	0.007
30	0.008
45	0.000
60	0.002
75	0.008
90	0.009
105	0.006
120	0.004
135	0.002
150	0.009
165	0.010
180	0.008
195	0.010
210	0.009
225	0.002
240	0.004
255	0.006
270	0.009
285	0.008
300	0.002
315	0.000
330	0.008
345	0.007

C1=C[C@@H](c2ccco2)CO1

C2-C3-C4-C5 angle (degrees)	torsional energy (eV)
0	0.006
15	0.000
30	0.010
45	0.034
60	0.056
75	0.059
90	0.051
105	0.049
120	0.057
135	0.072
150	0.092
165	0.114
180	0.118
195	0.093
210	0.060
225	0.039
240	0.032
255	0.042
270	0.066
285	0.101
300	0.124
315	0.100
330	0.059
345	0.026